**Calculated geometry (isolated molecules, Å, at the energy minimum)**

26
C11H8N6O
H -0.800 4.247 4.144
H -0.890 -4.070 -4.917
N -2.301 -2.174 -2.703
N 1.214 -1.550 -1.802
C -0.087 3.429 4.112
C -0.374 -0.340 -0.420
C -1.188 -1.674 -2.052
H -1.523 0.865 0.973
C 0.134 -2.037 -2.431
C 0.590 1.047 1.267
N -1.446 -0.831 -1.051
C 2.040 -0.131 -0.076
H 0.923 3.822 4.024
C 0.262 -2.941 -3.509
N -2.147 -2.993 -3.682
C -0.464 2.513 2.975
N 0.609 1.947 2.326
C -0.888 -3.379 -4.088
C 0.952 -0.708 -0.807
C -0.538 0.569 0.658
H 1.538 2.188 2.627
H 3.050 -0.402 -0.358
H 1.242 -3.253 -3.839
H -0.167 2.874 5.046
N 1.875 0.701 0.906
O -1.616 2.280 2.677
SMILES: CC(=O)Nc1cc2nc3nnccc3nc2cn1

18
C6H9NO2
O -1.345 -0.370 -0.742
H -0.874 1.464 1.317
O -0.514 0.805 -2.456
H -2.802 0.125 1.381
H 2.552 0.423 0.411
N -2.217 -0.695 1.463
C 1.826 0.190 -0.360
C 0.532 0.955 -0.254
H 1.433 -0.974 -2.080
H -2.759 -1.504 1.197
H 0.723 2.018 -0.385
H 0.449 0.439 1.890
C -0.206 0.644 1.047
C -1.046 -0.568 0.679
C 2.120 -0.724 -1.282
C -0.469 0.495 -1.301
H -0.474 -1.493 0.740
H 3.073 -1.231 -1.267
SMILES: C=C[C@@H]1C[C@@H](N)OC1=O

18
C6H9NO2
H -0.765 2.775 -0.164
C -0.355 -0.702 0.254
H -1.462 0.864 2.138
O 1.242 1.789 -1.660
H 0.040 -1.958 -1.477
C -0.892 1.827 0.344
H -1.294 0.503 -1.260
O 1.388 -0.419 -1.303
C 0.580 -1.464 -0.670
H -1.274 -1.251 0.440
H 1.983 -2.915 -0.633
C -1.325 1.794 1.602
H -1.559 2.705 2.131
H 0.150 -0.537 1.208
N 1.372 -2.423 0.002
C 0.778 0.783 -1.207
H 1.935 -1.993 0.723
C -0.545 0.621 -0.468
SMILES: C=C[C@@H]1C[C@H](N)OC1=O

16
C3H9FOSSi
H -1.540 -1.634 -1.735
S -1.079 -1.500 0.596
H 0.417 2.471 0.782
H 1.745 -0.216 0.193
C -0.656 -1.832 -1.130
O 0.158 -1.711 1.429
H 2.490 1.400 0.080
H -1.779 1.072 -0.863
H -2.190 1.099 1.514
H 0.180 -1.223 -1.464
H 0.676 1.115 1.879
Si -1.239 0.705 0.459
C 0.459 1.381 0.842
F 1.196 0.927 -1.376
H -0.404 -2.889 -1.177
C 1.567 0.834 -0.029
SMILES: C[S@@](=O)[SiH2]CCF

22
C7H13PS
H 0.363 -0.172 1.902
H -1.292 -1.611 -0.962
C -0.447 -1.760 -1.615
C 0.788 -1.318 -1.318
H 2.739 -2.068 -1.803
H -2.732 0.165 2.211
H 2.336 -0.566 -2.597
H -2.793 1.918 2.037
C -0.137 2.389 0.618
H 0.407 2.376 1.563
P -1.249 0.941 0.445
H 1.583 -2.073 -3.149
H -0.739 3.295 0.559
C 1.050 -0.609 -0.052
C -2.125 1.057 2.056
C -0.065 -0.421 0.932
H -1.431 1.166 2.890
S 2.533 0.005 0.279
H -0.660 -1.331 1.031
C 1.924 -1.521 -2.276
H 0.581 2.407 -0.200
H -0.633 -2.269 -2.550
SMILES: C=C(C)C(=S)CP(C)C

23
C7H14BrN
Br 0.393 -1.248 -3.006
C -1.697 0.889 -1.365
C 0.921 -0.345 -0.358
C -0.141 -1.133 -1.106
C -2.533 -1.335 -0.624
H -0.337 0.237 1.293
H 1.428 0.457 2.970
H -2.378 -2.377 -0.381
H -1.286 1.103 -2.351
H 2.377 2.370 2.122
C -1.522 -0.559 -1.023
H -2.750 1.160 -1.360
H 2.260 1.902 0.579
H 2.640 -0.100 1.823
H -0.149 -2.171 -0.783
H 0.981 0.657 -0.783
H -1.177 1.527 -0.648
H 0.508 -1.288 1.529
C 0.613 -0.275 1.134
H 1.888 -0.824 -0.518
H -3.537 -0.945 -0.535
N 1.801 1.846 1.478
C 1.696 0.453 1.914
SMILES: C=C(C)[C@@H](Br)CCCN